Calculated positions (Å), molecules relaxed and distorted. Atoms in the order of the SMILES, hydrogens last

CC(=O)C[C@H]1C(=O)N[C@H]1c1ccc(F)cc1

1.747 eV higher:
atom  x (Å)   y (Å)   z (Å)
C1    0.368   -2.890  0.565
C2    1.168   -1.821  -0.152
O3    2.238   -1.543  0.283
C4    0.480   -1.203  -1.401
C5    1.154   0.143   -1.719
C6    0.501   0.858   -2.856
O7    0.360   0.687   -4.018
N8    0.229   1.950   -2.053
C9    0.828   1.369   -0.802
C10   -0.088  1.214   0.282
C11   -1.478  1.243   0.233
C12   -2.275  1.036   1.289
C13   -1.748  0.760   2.543
F14   -2.528  0.542   3.576
C15   -0.405  0.719   2.695
C16   0.509   0.974   1.607
H17   1.005   -3.411  1.373
H18   -0.111  -3.549  -0.208
H19   -0.543  -2.352  1.064
H20   -0.533  -1.065  -1.197
H21   0.600   -1.965  -2.209
H22   2.273   -0.094  -1.909
H23   -0.028  2.803   -2.232
H24   1.718   1.855   -0.586
H25   -1.871  1.543   -0.805
H26   -3.397  1.049   1.125
H27   0.098   0.528   3.622
H28   1.492   0.882   1.674

Relaxed:
atom  x (Å)   y (Å)   z (Å)
C1    0.336   -2.922  0.559
C2    1.132   -1.841  -0.120
O3    2.216   -1.486  0.287
C4    0.494   -1.202  -1.337
C5    1.160   0.096   -1.715
C6    0.518   0.882   -2.866
O7    0.305   0.680   -4.031
N8    0.263   1.949   -2.045
C9    0.855   1.365   -0.842
C10   -0.069  1.191   0.329
C11   -1.454  1.247   0.187
C12   -2.294  1.033   1.275
C13   -1.723  0.757   2.504
F14   -2.525  0.549   3.560
C15   -0.352  0.693   2.684
C16   0.470   0.916   1.586
H17   0.957   -3.451  1.274
H18   -0.084  -3.614  -0.171
H19   -0.500  -2.452  1.080
H20   -0.573  -1.069  -1.152
H21   0.572   -1.910  -2.167
H22   2.228   -0.047  -1.864
H23   -0.047  2.884   -2.254
H24   1.770   1.868   -0.526
H25   -1.882  1.463   -0.782
H26   -3.368  1.081   1.181
H27   0.052   0.479   3.661
H28   1.544   0.859   1.705

C=CC/C(N)=N\C

0.254 eV higher:
atom  x (Å)   y (Å)   z (Å)
C1    -0.265  1.974   -0.406
C2    -0.163  1.493   0.784
C3    -0.224  0.033   1.115
C4    -0.533  -0.882  -0.089
N5    -1.852  -1.148  -0.265
N6    0.348   -1.341  -0.876
C7    1.744   -1.083  -0.671
H8    -0.358  1.387   -1.289
H9    -0.217  3.063   -0.605
H10   -0.069  2.109   1.659
H11   0.711   -0.285  1.582
H12   -1.002  -0.169  1.843
H13   -2.044  -1.515  -1.208
H14   -2.456  -0.420  0.016
H15   2.346   -1.403  -1.514
H16   2.120   -1.627  0.253
H17   1.974   -0.066  -0.463

Relaxed:
atom  x (Å)   y (Å)   z (Å)
C1    -0.253  1.994   -0.416
C2    -0.175  1.465   0.804
C3    -0.227  -0.005  1.122
C4    -0.516  -0.864  -0.084
N5    -1.858  -1.154  -0.268
N6    0.340   -1.344  -0.896
C7    1.746   -1.092  -0.635
H8    -0.359  1.371   -1.294
H9    -0.202  3.063   -0.560
H10   -0.056  2.122   1.659
H11   0.722   -0.307  1.568
H12   -0.991  -0.184  1.881
H13   -2.060  -1.521  -1.184
H14   -2.499  -0.438  0.031
H15   2.325   -1.430  -1.490
H16   2.098   -1.645  0.241
H17   1.963   -0.031  -0.478